## Enthalpies of homolysis (computed, isolated molecules, 298.15 K, ±2 kJ/mol)

### CC(C)(Br)CC(F)(F)F

bond	radicals formed	enthalpy of homolysis (kJ/mol)
C-Br	C[C](C)CC(F)(F)F + bromine atom, [Br]	280.1
C-C	methyl radical, [CH3] + C[C](Br)CC(F)(F)F	363.0
C-C	C[C](C)Br + [CH2]C(F)(F)F	366.3
C-C	[CH2]C(C)(C)Br + F[C](F)F	399.7
C-H	[CH2]C(C)(Br)CC(F)(F)F + hydrogen atom, [H]	415.9
C-H	CC(C)(Br)[CH]C(F)(F)F + hydrogen atom, [H]	417.0
C-F	CC(C)(Br)C[C](F)F + fluorine atom, [F]	527.6

### C=CCOC(=O)Cc1ccc(Cl)cc1

bond	radicals formed	enthalpy of homolysis (kJ/mol)
C-O	allyl radical, [CH2]C=C + [O]C(=O)Cc1ccc(Cl)cc1	312.9
C-C	C=CCO[C]=O + [CH2]c1ccc(Cl)cc1	338.4
C-H	C=C[CH]OC(=O)Cc1ccc(Cl)cc1 + hydrogen atom, [H]	351.9
C-H	C=CCOC(=O)[CH]c1ccc(Cl)cc1 + hydrogen atom, [H]	354.0
C-Cl	C=CCOC(=O)Cc1cc[c]cc1 + chlorine atom, [Cl]	405.9
C-C	[CH2]C(=O)OCC=C + Clc1cc[c]cc1	417.2
C-C	vinyl radical, [CH]=C + [CH2]OC(=O)Cc1ccc(Cl)cc1	419.9
C-O	C=CC[O] + O=[C]Cc1ccc(Cl)cc1	422.0
C-H	C=[C]COC(=O)Cc1ccc(Cl)cc1 + hydrogen atom, [H]	456.4
C-H	[CH]=CCOC(=O)Cc1ccc(Cl)cc1 + hydrogen atom, [H]	470.5
C-H	C=CCOC(=O)Cc1[c]cc(Cl)cc1 + hydrogen atom, [H]	474.8
C-H	C=CCOC(=O)Cc1c[c]c(Cl)cc1 + hydrogen atom, [H]	479.1